# Geometry (computed, isolated molecules, Å, at the energy minimum)

26
C8H13NO4
C -0.1576 -0.1431 1.7659
C -1.1665 1.9677 1.4887
N 0.3474 -1.0575 -1.2655
H -1.3258 -1.8132 2.4373
H 0.0061 0.1559 2.7972
H -0.2896 3.6267 0.4922
C 1.4015 -0.4426 -3.3669
C -1.3207 -1.1005 1.6086
H -2.2842 -0.6021 1.5601
C 0.9724 -0.9394 1.1464
H 2.2813 0.1874 -3.4683
O 2.4472 -1.7578 -1.6611
C 0.2771 -1.7120 0.0225
H 0.5041 0.1583 -3.4953
O -0.3498 1.0342 0.9574
H 0.6920 -2.7117 -0.0930
H 1.4394 -1.1973 -4.1499
O -1.7209 1.8364 2.5490
C 1.4602 -1.1405 -2.0316
O -1.0939 -1.7804 0.3737
H -1.5907 2.8549 -0.4013
H 1.3600 -1.6388 1.8864
H -0.4359 -0.4904 -1.5337
H 1.7902 -0.3279 0.7782
H -1.9741 3.8705 1.0120
C -1.2691 3.1633 0.5909
SMILES: CC(=O)N[C@H]1C[C@@H](OC(C)=O)CO1

22
C6H10N2O4
H -0.5349 -3.2001 -2.3731
H 1.0775 0.9762 -0.7033
C -0.2783 1.9071 0.6400
C 0.1973 -1.4302 -1.4647
H 0.7737 -0.7318 1.7269
H 1.7677 1.2254 0.9168
C 0.8723 0.9638 0.3623
H 0.8898 -2.3515 0.2073
C 0.4234 -2.6987 -2.2478
C -1.4925 0.9979 0.5064
H -2.3415 1.3334 1.0963
C 0.3327 -0.4122 0.7852
N -0.2418 2.4364 2.0488
O -1.0602 -0.2564 1.0126
H 1.1188 -3.3799 -1.7631
O 0.4443 1.8534 2.8736
H -0.3292 2.7848 0.0054
O -0.9462 3.4067 2.2780
N 0.6179 -1.4606 -0.1664
H -1.7607 0.9195 -0.5468
H 0.7953 -2.4352 -3.2336
O -0.3252 -0.4478 -1.9609
SMILES: CC(=O)N[C@H]1C[C@H]([N+](=O)[O-])CO1

30
C12H15NO2
C 0.6229 0.4891 0.6832
H -0.1230 -2.0329 2.1176
H -2.0349 -3.1683 3.1566
H 1.4124 4.6523 -1.9744
H -4.2791 -3.0412 2.1188
H 2.1252 1.2630 -2.0289
C -1.0965 -1.9723 1.6480
C 2.1371 3.8463 -2.0505
C 1.9804 2.9430 -0.8526
C -0.0941 -0.5471 -0.1849
H 0.9448 -1.9571 -1.5119
H 2.7660 0.9065 0.6396
H 0.7920 0.0928 1.6852
C -2.1768 -2.6144 2.2393
C -3.6100 -1.8251 0.4804
H 1.2344 -2.2168 0.2179
C -3.4387 -2.5430 1.6568
C 1.0734 -1.4593 -0.5525
H 3.1314 4.2878 -2.0214
C -2.5241 -1.1853 -0.1097
H -2.6625 -0.6269 -1.0268
C 1.9544 0.6365 -0.0348
C -1.2556 -1.2486 0.4636
H -0.4481 -0.0522 -1.0915
O 2.2287 -0.6156 -0.6316
O 1.9230 3.3743 0.2873
H -4.5863 -1.7606 0.0207
N 1.8971 1.6126 -1.1148
H 2.0049 3.3247 -2.9957
H 0.1014 1.4380 0.7667
SMILES: CC(=O)N[C@H]1C[C@H](c2ccccc2)CO1

30
C12H15NO2
H -1.4392 -0.4762 -0.5834
C -2.9090 -0.5260 2.9899
H 2.1613 -0.3001 -4.3941
C 1.7689 0.6348 -3.9969
O 2.4035 -0.6510 0.1165
H -3.8530 -0.8394 -0.2449
H 2.5135 1.4161 -4.1311
C -3.7448 -0.7110 1.8962
H -4.8047 -0.8652 2.0414
H -3.3141 -0.5370 3.9921
C -1.5453 -0.3233 2.7965
O 0.3861 -0.1957 -2.2380
H 0.9228 2.0394 0.9689
H 0.0845 1.2377 -0.3627
H 3.0032 1.2778 0.2140
H 3.1278 1.2936 -1.9915
C -3.2088 -0.6945 0.6113
H -0.8966 -0.1786 3.6513
C 1.3922 0.4164 -2.5520
C -1.8483 -0.4902 0.4196
C 2.1778 0.7077 -0.2117
H 0.8706 0.8848 -4.5536
C 1.1920 -1.2240 0.6076
C -1.0002 -0.2987 1.5148
H 0.5936 -1.6059 -0.2196
H 1.4619 -2.0362 1.2787
C 0.8335 1.1089 0.4122
C 0.4739 -0.0774 1.3159
N 2.2533 0.9493 -1.6392
H 0.9437 0.0639 2.2916
SMILES: CC(=O)N[C@H]1C[C@@H](c2ccccc2)CO1

20
C6H10BrNO2
H -2.5609 -0.3496 2.8718
H -0.2868 1.2860 -1.7226
H -1.4787 0.8133 3.6230
C -0.7168 -0.0827 1.8602
H 1.5152 0.1398 0.4119
C -1.8657 0.4616 2.6696
H -0.4575 -1.8563 -0.3672
C 0.6991 0.8962 -1.4558
H 1.3153 -1.9917 -0.4038
H -1.0925 1.2485 0.3433
N -0.5111 0.4890 0.6452
H 1.4043 1.7177 -1.3921
H -2.3933 1.2731 2.1732
Br 3.0517 -0.3939 -2.4901
C 1.0648 -0.1430 -2.4953
O -0.0083 -0.9924 2.2560
C 0.4619 -1.3830 -0.6950
O 0.4164 -1.2911 -2.1302
H 0.8405 0.0970 -3.5263
C 0.6026 0.0613 -0.1758
SMILES: CC(=O)N[C@H]1CO[C@H](Br)C1

25
C8H13NO3
H 3.5137 2.1375 -0.4402
H -0.8134 1.6931 -1.1022
C -3.0783 -1.1362 1.8563
H 1.3557 1.5788 -0.3473
H 4.4119 1.2516 -1.6874
C 0.1382 -1.0905 0.2893
H 4.5059 0.7287 -0.0121
H -0.5073 -1.9409 0.0373
O -0.4809 -0.2640 1.2700
H -2.8238 -0.5919 2.7650
C -0.9960 0.6473 -0.8641
C -1.4946 0.4536 0.5792
C 3.8455 1.1536 -0.7644
N 1.4586 0.6824 -0.7861
C -2.8407 -0.2744 0.6487
O 2.8914 -0.9512 -1.3840
C 2.7081 0.1925 -1.0030
H 1.0818 -1.4530 0.6837
H 0.4050 -0.7427 -1.8390
H -2.4177 -2.0023 1.8216
H -4.1148 -1.4566 1.8742
H -1.7395 0.2763 -1.5650
H -1.6364 1.3990 1.1075
C 0.2969 -0.1751 -0.9187
O -3.6693 -0.1157 -0.2192
SMILES: CC(=O)N[C@H]1CO[C@H](C(C)=O)C1